Computed conformers of CC(=O)/C=C/C=C/C=C/Br (gas phase, atoms numbered as in the SMILES, hydrogens last, ±0.4 kJ/mol)

| conformer | shape | energy above the lowest (kJ/mol) |
| --- | --- | --- |
| 1 | C1-C2-C4-C5 0°; C4-C5-C6-C7 180°; C6-C7-C8-C9 180° | 0.00 |
| 2 | C1-C2-C4-C5 -178°; C4-C5-C6-C7 -179°; C6-C7-C8-C9 -179° | 0.65 |
| 3 | C1-C2-C4-C5 2°; C4-C5-C6-C7 -22°; C6-C7-C8-C9 179° | 12.95 |
| 4 | C1-C2-C4-C5 -2°; C4-C5-C6-C7 179°; C6-C7-C8-C9 -32° | 13.16 |
| 5 | C1-C2-C4-C5 -179°; C4-C5-C6-C7 -179°; C6-C7-C8-C9 -29° | 13.86 |

19
CC(=O)/C=C/C=C/C=C/Br conformer 1, 0.00 kJ/mol
C -1.35 -3.17 -0.79
C -1.95 -1.99 -1.50
O -2.86 -2.13 -2.30
C -1.43 -0.64 -1.22
C -0.44 -0.37 -0.35
C 0.05 0.96 -0.09
C 1.05 1.23 0.78
C 1.53 2.56 1.04
C 2.52 2.81 1.91
Br 3.16 4.53 2.25
H -1.85 -4.07 -1.12
H -0.28 -3.25 -1.00
H -1.46 -3.07 0.29
H -1.91 0.16 -1.77
H 0.03 -1.18 0.20
H -0.41 1.78 -0.63
H 1.51 0.41 1.32
H 1.08 3.39 0.50
H 3.02 2.04 2.48

19
CC(=O)/C=C/C=C/C=C/Br conformer 2, 0.65 kJ/mol
C 3.63 -1.94 -0.67
C 2.32 -1.79 0.07
O 2.01 -2.52 0.99
C 1.43 -0.69 -0.40
C 0.26 -0.45 0.21
C -0.65 0.60 -0.18
C -1.81 0.84 0.47
C -2.73 1.89 0.09
C -3.86 2.12 0.76
Br -5.06 3.49 0.28
H 4.20 -2.76 -0.25
H 4.20 -1.01 -0.60
H 3.44 -2.12 -1.73
H 1.75 -0.09 -1.24
H -0.02 -1.08 1.05
H -0.38 1.22 -1.03
H -2.08 0.22 1.32
H -2.47 2.51 -0.77
H -4.17 1.55 1.62

19
CC(=O)/C=C/C=C/C=C/Br conformer 3, 12.95 kJ/mol
C 0.23 0.53 3.63
C -0.89 0.67 2.62
O -2.02 0.94 2.98
C -0.61 0.49 1.19
C 0.60 0.16 0.69
C 0.90 -0.06 -0.72
C -0.00 -0.37 -1.66
C 0.34 -0.57 -3.05
C -0.57 -0.89 -3.97
Br -0.15 -1.15 -5.78
H -0.16 0.73 4.62
H 0.65 -0.47 3.59
H 1.04 1.23 3.41
H -1.46 0.64 0.54
H 1.43 0.06 1.38
H 1.95 0.02 -1.01
H -1.04 -0.51 -1.38
H 1.38 -0.44 -3.34
H -1.62 -1.04 -3.74

19
CC(=O)/C=C/C=C/C=C/Br conformer 4, 13.16 kJ/mol
C 1.96 -2.63 -1.33
C 2.36 -1.91 -0.06
O 3.35 -2.23 0.56
C 1.52 -0.80 0.43
C 0.42 -0.34 -0.19
C -0.39 0.75 0.31
C -1.47 1.22 -0.33
C -2.33 2.29 0.16
C -2.55 2.51 1.45
Br -3.63 3.92 2.06
H 2.70 -3.40 -1.54
H 0.98 -3.09 -1.22
H 1.91 -1.94 -2.17
H 1.85 -0.37 1.36
H 0.10 -0.79 -1.13
H -0.07 1.20 1.25
H -1.72 0.79 -1.29
H -2.83 2.91 -0.58
H -2.15 1.90 2.25